Electron affinities of radicals, computed (gas phase, 298.15 K, from a machine-learned potential, ±0.5 kcal/mol):

| radical | anion | electron affinity (kcal/mol) |
| --- | --- | --- |
| C=C[C](O)C(=O)OCSC | C=C[C-](O)C(=O)OCSC | 39.2 |
| C=CC([O])C(=O)OCSC | C=CC([O-])C(=O)OCSC | 60.3 |
| CNC1=NC=C(C)[N]1 | CNc1ncc(C)[n-]1 | 39.9 |
| [CH2]C(=O)NCSCC(F)(F)F | [CH2-]C(=O)NCSCC(F)(F)F | 47.7 |
| CC(=O)[N]CSCC(F)(F)F | CC(=O)[N-]CSCC(F)(F)F | 75.7 |
| CCc1cc([NH])cc(Br)c1 | CCc1cc([NH-])cc(Br)c1 | 46.2 |